## Conformers, calculated (gas phase, atoms numbered as in the SMILES, hydrogens last, ±0.4 kJ/mol)

### CC(C)(C)CBc1ccc(F)cc1

conformer  shape                                                  energy above the lowest (kJ/mol)
1          C1-C2-C5-B6 61°; C2-C5-B6-C7 178°; C5-B6-C7-C8 0°      0.0
2          C1-C2-C5-B6 -177°; C2-C5-B6-C7 157°; C5-B6-C7-C8 176°  0.5

### CC(C)BCC(F)F

conformer  shape                                                 energy above the lowest (kJ/mol)
1          C1-C2-B4-C5 150°; C2-B4-C5-C6 149°; B4-C5-C6-F7 -65°  0.0
2          C1-C2-B4-C5 11°; C2-B4-C5-C6 159°; B4-C5-C6-F7 177°   1.1
3          C1-C2-B4-C5 101°; C2-B4-C5-C6 -6°; B4-C5-C6-F7 -64°   1.2